Conformers of CCOC[Si@@](C)(CF)[C@@H]1NC[C@H](Cl)C[C@@H]1C(=O)OC, computed (gas phase, atoms numbered as in the SMILES, hydrogens last, ±0.4 kJ/mol)

| conformer | shape | energy above the lowest (kJ/mol) |
| --- | --- | --- |
| 1 | C1-C2-O3-C4 180°; C2-O3-C4-Si5 -178°; O3-C4-Si5-C6 180°; C4-Si5-C7-F8 -174°; C4-Si5-C9-N10 48°; Si5 on C9 axial; Cl13 on C12 equatorial; C16 on C15 equatorial | 0.00 |
| 2 | C1-C2-O3-C4 169°; C2-O3-C4-Si5 -178°; O3-C4-Si5-C6 34°; C4-Si5-C7-F8 -53°; C4-Si5-C9-N10 -158°; Si5 on C9 axial; Cl13 on C12 equatorial; C16 on C15 equatorial | 0.53 |
| 3 | C1-C2-O3-C4 -73°; C2-O3-C4-Si5 -174°; O3-C4-Si5-C6 63°; C4-Si5-C7-F8 176°; C4-Si5-C9-N10 -102°; Si5 on C9 equatorial; Cl13 on C12 axial; C16 on C15 axial | 1.46 |
| 4 | C1-C2-O3-C4 -73°; C2-O3-C4-Si5 -174°; O3-C4-Si5-C6 -13°; C4-Si5-C7-F8 175°; C4-Si5-C9-N10 34°; Si5 on C9 equatorial; Cl13 on C12 axial; C16 on C15 axial | 3.54 |
| 5 | C1-C2-O3-C4 -76°; C2-O3-C4-Si5 173°; O3-C4-Si5-C6 179°; C4-Si5-C7-F8 -62°; C4-Si5-C9-N10 -44°; Si5 on C9 axial; Cl13 on C12 equatorial; C16 on C15 equatorial; hydrogen bond N10-H···O3 2.26 Å | 4.61 |